# Cube of single atoms of Be and O, Be12O7, calculated

Start (Å):
O -0.05 0.03 0.05
Be 1.49 0.04 0.07
Be 2.91 0.01 0.06
Be 3.12 1.40 0.02
O 3.17 2.91 0.04
O 2.10 3.11 0.05
Be 0.41 3.19 0.07
O -0.03 1.97 0.05
Be -0.01 0.07 2.37
O 2.13 0.02 3.24
O 3.19 0.51 3.17
Be 3.15 2.00 3.12
Be 2.77 3.22 3.22
O 1.48 3.09 3.22
Be -0.04 2.93 3.17
Be -0.06 1.54 3.14
Be 3.20 0.03 1.50
Be 3.20 3.10 1.50
Be 0.04 3.21 1.67

Relaxed: Be10O6 and Be2O
Energy released: 1279 kcal/mol, ±2%

* * *

# Snake of single atoms of Ca and F, Ca6F6

Start (Å):
F (-0.07, 0.01, -0.09); Ca (1.31, 2.12, 0.02); F (3.10, 3.28, -0.04); Ca (5.08, 1.65, -0.11); F (6.46, -0.31, 0.01); Ca (7.79, -2.33, 0.09); F (9.81, -3.27, 0.07); Ca (11.47, -1.43, -0.14); F (12.81, 0.77, 0.02); Ca (14.21, 2.60, 0.04); F (16.29, 3.03, 0.08); Ca (17.80, 1.09, 0.09)

Relaxed: Ca6F6
Energy released: 640 kJ/mol, ±2%

Relaxed positions (Å):
F (5.20, 1.28, -3.15); Ca (6.60, 1.51, -1.76); F (6.99, 3.39, -0.75); Ca (8.46, 3.71, 0.74); F (7.71, 2.29, 2.17); Ca (8.32, 0.28, 1.77); F (9.10, -1.48, 2.72); Ca (10.90, -2.01, 1.70); F (10.42, -2.66, -0.28); Ca (9.67, -1.04, -1.47); F (11.24, 0.39, -1.70); Ca (11.48, 1.56, 0.06)

* * *

# Spring of single atoms of Si, Si25

Start (Å):
Si (3.46, -0.03, -0.01); Si (2.63, 2.01, 0.45); Si (0.83, 3.21, 0.95); Si (-1.25, 3.13, 1.42); Si (-2.93, 1.84, 1.82); Si (-3.34, -0.32, 2.32); Si (-2.56, -2.22, 2.72); Si (-0.61, -3.45, 3.29); Si (1.37, -3.03, 3.66); Si (3.05, -1.49, 4.09); Si (3.44, 0.66, 4.63); Si (2.28, 2.50, 5.02); Si (0.36, 3.35, 5.42); Si (-1.73, 2.94, 6.09); Si (-3.21, 1.27, 6.31); Si (-3.25, -0.89, 6.87); Si (-1.97, -2.66, 7.38); Si (0.07, -3.47, 7.80); Si (2.02, -2.84, 8.32); Si (3.30, -0.87, 8.74); Si (3.23, 1.19, 9.23); Si (1.85, 2.90, 9.75); Si (-0.20, 3.36, 10.19); Si (-2.11, 2.62, 10.59); Si (-3.53, 0.73, 11.00)

Relaxed: Si25
Energy released: 32.2 eV, ±2%

Relaxed positions (Å):
Si 3.58 0.35 2.73
Si 3.92 2.36 3.93
Si 1.91 3.74 3.48
Si -0.55 3.21 3.28
Si 0.09 1.11 4.07
Si -1.11 -0.70 4.87
Si -1.79 -2.73 3.97
Si -0.16 -4.45 3.84
Si 0.73 -2.42 4.85
Si 1.83 -0.49 4.01
Si 3.78 0.20 5.26
Si 2.04 1.85 5.37
Si 0.64 4.23 5.40
Si -1.51 2.82 5.40
Si -2.52 1.40 7.26
Si -2.57 -0.91 6.71
Si -3.16 -3.11 5.89
Si -1.01 -3.95 6.07
Si 1.03 -3.10 7.10
Si -0.15 -1.11 7.18
Si -0.10 1.20 6.91
Si 1.44 2.90 7.48
Si -0.67 4.31 7.31
Si -3.06 3.68 6.85
Si -1.46 0.08 8.84

* * *

# Wheel of single atoms of F and Li, Li11F15

Start (Å):
Li (5.41, 1.97, -0.00); F (4.52, 3.65, 0.00); F (2.95, 5.05, 0.08); Li (0.89, 5.63, -0.03); Li (-0.95, 5.62, -0.00); F (-2.98, 5.10, 0.06); Li (-4.39, 3.69, 0.09); F (-5.28, 1.98, -0.01); Li (-5.78, 0.02, -0.04); Li (-5.27, -2.06, 0.13); F (-4.34, -3.68, 0.12); F (-2.93, -5.02, 0.05); F (-0.94, -5.59, 0.05); Li (0.96, -5.61, 0.07); F (2.93, -5.06, 0.09); Li (4.40, -3.69, 0.06); Li (5.29, -1.97, -0.14); F (-4.00, -0.05, 0.01); F (-1.97, 0.05, -0.01); Li (0.05, 0.01, 0.03); F (1.95, -0.06, -0.01); F (3.90, 0.02, 0.00); Li (0.03, -3.96, -0.01); F (-0.07, -2.02, -0.07); F (-0.07, 1.92, 0.02); F (0.02, 3.92, -0.02)

Relaxed: Li11F15
Energy released: 642 kcal/mol, ±2%

Heated to 2200 K, 1.5 ps at each temperature: Li9F9, Li2F2, F2 (fluorine) and 2 F